## Bond dissociation enthalpy by substituent, calculated (gas phase, 298.15 K, machine-learned potential, ±0.6 kcal/mol)

| substituent | molecule | product | bond dissociation enthalpy (kcal/mol) |
| --- | --- | --- | --- |
| amino | Nc1cccc(C[N+](=O)[O-])c1 | Nc1c[c]cc(C[N+](=O)[O-])c1 + [H] | 112.9 |
| propargyl | C#CCc1cccc(C[N+](=O)[O-])c1 | C#CCc1c[c]cc(C[N+](=O)[O-])c1 + [H] | 113.0 |
| H | O=[N+]([O-])Cc1ccccc1 | O=[N+]([O-])Cc1c[c]ccc1 + [H] | 113.1 |
| 4-chlorophenyl | O=[N+]([O-])Cc1cccc(-c2ccc(Cl)cc2)c1 | O=[N+]([O-])Cc1c[c]cc(-c2ccc(Cl)cc2)c1 + [H] | 113.2 |
| carboxymethyl | O=C(O)Cc1cccc(C[N+](=O)[O-])c1 | O=C(O)Cc1c[c]cc(C[N+](=O)[O-])c1 + [H] | 113.3 |
| azido | [N-]=[N+]=Nc1cccc(C[N+](=O)[O-])c1 | [N-]=[N+]=Nc1c[c]cc(C[N+](=O)[O-])c1 + [H] | 113.3 |
| dimethoxyphosphoryloxy | COP(=O)(OC)Oc1cccc(C[N+](=O)[O-])c1 | COP(=O)(OC)Oc1c[c]cc(C[N+](=O)[O-])c1 + [H] | 113.3 |
| methylsulfonyloxy | CS(=O)(=O)Oc1cccc(C[N+](=O)[O-])c1 | CS(=O)(=O)Oc1c[c]cc(C[N+](=O)[O-])c1 + [H] | 113.6 |
| peroxycarboxy | O=C(OO)c1cccc(C[N+](=O)[O-])c1 | O=C(OO)c1c[c]cc(C[N+](=O)[O-])c1 + [H] | 113.7 |
| nitrooxy | O=[N+]([O-])Cc1cccc(O[N+](=O)[O-])c1 | O=[N+]([O-])Cc1c[c]cc(O[N+](=O)[O-])c1 + [H] | 113.7 |
| nitro | O=[N+]([O-])Cc1cccc([N+](=O)[O-])c1 | O=[N+]([O-])Cc1c[c]cc([N+](=O)[O-])c1 + [H] | 113.9 |